Heart of single atoms of H, Na and O, Na6H6O7, calculated:

Start (Å):
O (-0.08, 1.82, 0.11); Na (2.15, 4.07, 0.02); O (3.93, 4.07, -0.09); H (5.21, 2.92, 0.10); Na (5.73, 1.33, 0.06); O (5.04, -0.27, -0.09); H (4.07, -1.66, 0.00); Na (2.75, -2.78, -0.03); O (1.55, -3.95, 0.06); H (0.47, -5.29, 0.00); Na (-1.51, -3.89, 0.04); O (-2.72, -2.85, 0.03); H (-4.18, -1.58, 0.06); Na (-5.28, -0.24, 0.04); O (-5.64, 1.41, 0.02); H (-5.27, 2.98, 0.01); Na (-3.95, 4.03, 0.03); O (-2.19, 4.20, 0.03); H (-0.77, 3.33, 0.01)

Relaxed: Na6H6O7
Energy released: 773 kcal/mol, ±2%

Relaxed positions (Å):
O (1.21, 1.09, 0.03); Na (1.09, 4.35, 0.05); O (3.14, 4.02, 0.07); H (3.86, 4.65, 0.09); Na (3.61, 1.90, 0.06); O (4.03, -0.18, 0.03); H (4.88, -0.61, 0.02); Na (2.15, -1.21, -0.01); O (0.71, -2.82, -0.08); H (1.17, -3.65, -0.18); Na (-1.40, -2.94, 0.05); O (-3.53, -2.67, 0.15); H (-4.02, -3.48, 0.26); Na (-4.62, -0.86, 0.05); O (-4.58, 1.28, -0.05); H (-5.42, 1.74, -0.10); Na (-2.78, 2.35, -0.04); O (-0.64, 2.93, 0.01); H (0.43, 1.74, 0.02)